## Geometry (calculated, isolated molecules, Å, at the energy minimum)

### COC(=O)CC(=O)COC(C)=O, C7H10O5

22
COC(=O)CC(=O)COC(C)=O
C -2.2631 -1.4665 0.4085
O -1.7194 -0.1948 0.7976
C -1.2915 0.5689 -0.2121
O -1.3658 0.2597 -1.3740
C -0.7051 1.8564 0.3148
C 0.2526 1.6346 1.4703
O 0.1614 2.2415 2.5090
C 1.3543 0.6074 1.2927
O 1.6429 0.4059 -0.0902
C 1.4365 -0.8398 -0.5902
C 1.7208 -0.8706 -2.0567
O 1.0454 -1.7626 0.0737
H -1.4831 -2.0735 -0.0418
H -2.6197 -1.9180 1.3265
H -3.0774 -1.3233 -0.2956
H -1.5056 2.4984 0.6771
H -0.1864 2.3441 -0.5077
H 2.2527 0.9694 1.7848
H 1.0364 -0.3305 1.7474
H 1.8162 -1.8998 -2.3839
H 0.8786 -0.4026 -2.5656
H 2.6192 -0.3043 -2.2848

Rotational constants (GHz): 1.089, 0.907, 0.661

### COC(=O)CC(=O)COP(=O)(O)O, C5H9O7P

22
COC(=O)CC(=O)COP(=O)(O)O
C -2.1957 1.9977 -0.1377
O -0.8776 1.9553 -0.7227
C 0.0688 1.4543 0.0466
O -0.0970 1.1154 1.2021
C 1.3951 1.3761 -0.6601
C 2.2713 0.2647 -0.1191
O 3.4020 0.4588 0.2522
C 1.7165 -1.1505 -0.0928
O 0.3973 -1.1856 -0.6269
P -0.8300 -1.8341 0.1431
O -2.0820 -1.4042 -0.4573
O -0.5697 -3.3899 0.1344
O -0.5761 -1.5287 1.6595
H -2.5502 0.9810 0.0082
H -2.8081 2.5184 -0.8632
H -2.1663 2.5359 0.8048
H 1.2181 1.2238 -1.7242
H 1.9297 2.3146 -0.5223
H 1.7461 -1.5064 0.9360
H 2.3629 -1.7810 -0.7015
H -1.2481 -3.8459 -0.3699
H -0.5068 -0.5696 1.8105

Rotational constants (GHz): 0.887, 0.685, 0.454

### COC(=O)CC(=O)CP(C)C, C7H13O3P

24
COC(=O)CC(=O)CP(C)C
C 1.0336 3.0199 0.8612
O 1.7038 1.7554 0.9394
C 1.7948 1.1082 -0.2254
O 1.4286 1.5619 -1.2814
C 2.3779 -0.2679 -0.0404
C 1.3062 -1.3474 0.0916
O 1.4472 -2.2483 0.8877
C 0.0942 -1.2445 -0.7882
P -1.2221 -0.2628 0.0929
C -2.4872 -0.2939 -1.2339
C -1.8685 -1.5834 1.1863
H 0.0124 2.8681 0.5205
H 1.5544 3.6803 0.1733
H 1.0493 3.4187 1.8684
H 3.0135 -0.3159 0.8379
H 2.9557 -0.5012 -0.9354
H 0.3266 -0.7085 -1.7082
H -0.2776 -2.2459 -1.0048
H -2.1759 0.3600 -2.0472
H -3.4276 0.0855 -0.8354
H -2.6465 -1.3015 -1.6201
H -2.7268 -1.2021 1.7384
H -2.1680 -2.4671 0.6215
H -1.0980 -1.8677 1.9013

Rotational constants (GHz): 1.180, 0.722, 0.574

### COC(=O)CC(=O)C[N+](=O)[O-], C5H7NO5

18
COC(=O)CC(=O)C[N+](=O)[O-]
C -0.3056 -1.8362 -2.4474
O -0.9703 -0.9793 -1.5069
C -0.3662 -0.8854 -0.3247
O 0.6425 -1.4730 -0.0240
C -1.1303 0.0221 0.6083
C -0.2895 0.4156 1.8000
O -0.6213 0.1713 2.9321
C 1.0517 1.1078 1.5656
N 0.9617 2.1493 0.5046
O 0.9754 3.3157 0.8577
O 0.8531 1.7594 -0.6507
H -0.9244 -1.8228 -3.3362
H -0.2239 -2.8420 -2.0456
H 0.6868 -1.4497 -2.6608
H -2.0072 -0.5048 0.9807
H -1.4650 0.8992 0.0559
H 1.7601 0.3621 1.2124
H 1.3727 1.5908 2.4792

Rotational constants (GHz): 1.682, 0.794, 0.618

### COC(=O)CC(=O)C[SiH3], C5H10O3Si

19
COC(=O)CC(=O)C[SiH3]
C -1.6229 -2.0428 -1.2424
O -1.2277 -1.5711 0.0526
C -1.2539 -0.2408 0.1883
O -1.5936 0.5159 -0.6873
C -0.7771 0.1815 1.5527
C 0.6628 0.6958 1.5526
O 1.4230 0.3518 2.4286
C 1.0715 1.6309 0.4552
Si 2.0067 0.7087 -0.8992
H -2.6373 -1.7233 -1.4648
H -1.5605 -3.1229 -1.1879
H -0.9497 -1.6542 -2.0021
H -1.4086 1.0116 1.8723
H -0.8428 -0.6339 2.2649
H 1.7539 2.3719 0.8710
H 0.2094 2.1202 0.0050
H 2.1601 1.5947 -2.0667
H 1.2559 -0.4991 -1.2950
H 3.3309 0.3051 -0.3976

Rotational constants (GHz): 1.779, 0.987, 0.790

### COC(=O)CC(=O)C[Si](C)(C)C, C8H16O3Si

28
COC(=O)CC(=O)C[Si](C)(C)C
C 0.2186 3.3640 1.5369
O 0.4215 2.0633 2.1042
C 1.2771 1.2859 1.4273
O 1.8327 1.6290 0.4135
C 1.4393 -0.0544 2.0939
C 0.7514 -1.2040 1.3544
O 0.0589 -1.9760 1.9825
C 0.9872 -1.3489 -0.1137
Si -0.5698 -0.9912 -1.1394
C -1.2374 0.7027 -0.7276
C -1.8428 -2.2944 -0.7577
C -0.0657 -1.0551 -2.9341
H 1.1681 3.8824 1.4375
H -0.2487 3.2785 0.5598
H -0.4344 3.8821 2.2290
H 1.0575 -0.0325 3.1088
H 2.5071 -0.2790 2.0990
H 1.2293 -2.3957 -0.3095
H 1.8031 -0.7135 -0.4555
H -1.4742 0.7971 0.3340
H -2.1552 0.8905 -1.2874
H -0.5149 1.4763 -0.9891
H -2.0656 -2.3143 0.3090
H -2.7691 -2.1039 -1.3022
H -1.4851 -3.2859 -1.0382
H -0.9242 -0.8752 -3.5830
H 0.6867 -0.2979 -3.1578
H 0.3488 -2.0298 -3.1946

Rotational constants (GHz): 1.116, 0.549, 0.463